Geometry (computed, gas phase, Å, at the energy minimum)

19
C6H7F3O3
O 0.6346 -0.8422 -0.5107
C 1.3484 -0.0731 0.4680
C -1.5620 -0.7459 -1.4154
F -2.8641 -0.7583 -1.1180
H 1.1648 0.5994 -1.7544
C -0.7424 -0.9093 -0.1539
O 1.6541 1.3784 -1.4499
C 1.8588 1.2322 -0.1395
H -0.9691 -1.9006 0.2458
F -1.2936 0.4067 -2.0360
O 2.4178 2.0560 0.5287
C 0.3701 0.1759 1.6100
H -1.1287 1.1391 0.3794
H 0.5955 1.1027 2.1289
F -1.3310 -1.7298 -2.2828
C -0.9689 0.1831 0.8786
H 2.2229 -0.6423 0.7792
H 0.4124 -0.6479 2.3208
H -1.8195 -0.0241 1.5212
SMILES: O=C(O)[C@H]1CC[C@@H](C(F)(F)F)O1